# Bond strengths, computed (gas phase, 298.15 K, ±2 kJ/mol)

## CCCC#CCC(N)=O

bond: radicals formed | bond dissociation enthalpy (kJ/mol)
C-C: [CH2]C#CCCC + N[C]=O | 321.0
C-C: ethyl radical ([CH2]C) + [CH2]C#CCC(N)=O | 327.7
C-H: CCCC#C[CH]C(N)=O + hydrogen atom ([H]) | 358.5
C-H: CC[CH]C#CCC(N)=O + hydrogen atom ([H]) | 373.3
C-C: methyl radical ([CH3]) + [CH2]CC#CCC(N)=O | 379.8
C-H: C[CH]CC#CCC(N)=O + hydrogen atom ([H]) | 418.8
C-N: CCCC#CC[C]=O + amino radical ([NH2]) | 422.5
C-H: [CH2]CCC#CCC(N)=O + hydrogen atom ([H]) | 425.8
N-H: CCCC#CCC([NH])=O + hydrogen atom ([H]) | 477.9
C-C: [C]#CCCC + [CH2]C(N)=O | 509.9
C-C: [CH2]CC + [C]#CCC(N)=O | 525.2

## CC(=O)OCOCF

C-O: [CH2]OC(C)=O + [O]CF | 362.5
C-O: CC([O])=O + [CH2]OCF | 378.5
C-O: CC(=O)OC[O] + [CH2]F | 386.6
C-C: methyl radical ([CH3]) + O=[C]OCOCF | 394.5
C-O: acetyl radical (C[C]=O) + [O]COCF | 403.9
C-H: [CH2]C(=O)OCOCF + hydrogen atom ([H]) | 412.6
C-H: CC(=O)O[CH]OCF + hydrogen atom ([H]) | 421.5
C-H: CC(=O)OCO[CH]F + hydrogen atom ([H]) | 422.7
C-F: [CH2]OCOC(C)=O + fluorine atom ([F]) | 487.4